Heats of reaction, calculated (isolated molecules, 298.15 K, ±0.6 kcal/mol)

reaction	type	ΔH (kcal/mol)	ΔG (kcal/mol)
C#CCC(O)(C#N)CN + ClCl -> C#CC(Cl)C(O)(C#N)CN + Cl	chlorination of a saturated carbon	-23.1	-22.7
C#CCC(O)(C#N)CN + C -> C#CCC(C)(O)C#N + CN	exchange of groups with methane	7.1	4.9
COCNCC(=O)OC + C -> CCNCOC + COC=O	exchange of groups with methane	9.7	7.0
COCNCC(=O)OC + ClCl -> COC(=O)CNC(Cl)OC + Cl	chlorination of a saturated carbon	-31.9	-31.9
O=C(O)CC(F)F + C -> CCC(=O)O + FCF	exchange of groups with methane	6.6	4.7
O=C(O)CC(F)F -> CC(F)F + O=C=O	loss of carbon dioxide	-9.9	-20.2
CSCP(C)C + ClCl -> CSCP(C)CCl + Cl	chlorination of a saturated carbon	-27.1	-26.4
CSCP(C)C + ClCl -> CP(C)CSCCl + Cl	chlorination of a saturated carbon	-28.2	-27.3